**Calculated bond lengths and angles (gas phase, atoms numbered as in the SMILES, hydrogens last)**

CC(=O)N[C@@H](Cc1cccc(F)c1)[C@@H]1CCCN1:

bond: length (Å)
C1-C2: 1.509
C2=O3: 1.222
C2-N4: 1.353
N4-C5: 1.444
C5-C6: 1.541
C6-C7: 1.501
C7:C8: 1.397
C8:C9: 1.391
C9:C10: 1.391
C10:C11: 1.383
C11-F12: 1.344
C11:C13: 1.383
C5-C14: 1.530
C14-C15: 1.541
C15-C16: 1.542
C16-C17: 1.525
C17-N18: 1.461
C13:C7: 1.396
N18-C14: 1.467

angle: value (degrees)
C1-C2-O3: 122.0
C1-C2-N4: 115.6
O3-C2-N4: 122.3
C2-N4-C5: 122.3
N4-C5-C6: 112.5
N4-C5-C14: 107.9
C6-C5-C14: 114.3
C5-C6-C7: 114.3
C6-C7-C8: 120.8
C6-C7-C13: 120.4
C8-C7-C13: 118.7
C7-C8-C9: 120.9
C8-C9-C10: 120.5
C9-C10-C11: 117.8

CN(C)[C@@H]1c2cccnc2CN[C@@H]1C=O:

bond: length (Å)
C1-N2: 1.453
N2-C3: 1.459
N2-C4: 1.470
C4-C5: 1.517
C5:C6: 1.394
C6:C7: 1.386
C7:C8: 1.390
C8:N9: 1.332
N9:C10: 1.338
C10-C11: 1.506
C11-N12: 1.449
N12-C13: 1.442
C13-C14: 1.508
C14=O15: 1.206
C13-C4: 1.529
C10:C5: 1.399

angle: value (degrees)
C1-N2-C3: 109.4
C1-N2-C4: 113.2
C3-N2-C4: 115.4
N2-C4-C5: 116.1
N2-C4-C13: 110.3
C5-C4-C13: 109.5
C4-C5-C6: 121.3
C4-C5-C10: 121.3
C6-C5-C10: 117.3
C5-C6-C7: 119.7
C6-C7-C8: 118.2
C7-C8-N9: 123.3
C8-N9-C10: 118.0
N9-C10-C11: 115.3

CN(C)[C@@H]1c2cccnc2CN[C@H]1C=O:

bond: length (Å)
C1-N2: 1.450
N2-C3: 1.450
N2-C4: 1.465
C4-C5: 1.513
C5:C6: 1.394
C6:C7: 1.384
C7:C8: 1.392
C8:N9: 1.331
N9:C10: 1.340
C10-C11: 1.505
C11-N12: 1.458
N12-C13: 1.456
C13-C14: 1.519
C14=O15: 1.206
C13-C4: 1.545
C10:C5: 1.393

angle: value (degrees)
C1-N2-C3: 111.0
C1-N2-C4: 113.6
C3-N2-C4: 112.3
N2-C4-C5: 109.6
N2-C4-C13: 114.9
C5-C4-C13: 112.0
C4-C5-C6: 119.7
C4-C5-C10: 122.6
C6-C5-C10: 117.8
C5-C6-C7: 119.3
C6-C7-C8: 118.4
C7-C8-N9: 123.4
C8-N9-C10: 117.7
N9-C10-C11: 116.3

ClC=C=CCCCl:

bond: length (Å)
Cl1-C2: 1.737
C2=C3: 1.303
C3=C4: 1.308
C4-C5: 1.505
C5-C6: 1.512
C6-Cl7: 1.784

angle: value (degrees)
Cl1-C2-C3: 122.2
C2-C3-C4: 179.1
C3-C4-C5: 124.5
C4-C5-C6: 112.6
C5-C6-Cl7: 110.4

C=C[C@@H](F)C[C@@H](C=C)C(=O)O:

bond: length (Å)
C1=C2: 1.330
C2-C3: 1.490
C3-F4: 1.403
C3-C5: 1.515
C5-C6: 1.527
C6-C7: 1.505
C7=C8: 1.331
C6-C9: 1.513
C9=O10: 1.205
C9-O11: 1.345

angle: value (degrees)
C1-C2-C3: 123.0
C2-C3-F4: 108.5
C2-C3-C5: 112.6
F4-C3-C5: 107.8
C3-C5-C6: 113.2
C5-C6-C7: 110.7
C5-C6-C9: 110.6
C7-C6-C9: 107.9
C6-C7-C8: 123.9
C6-C9-O10: 125.3
C6-C9-O11: 112.0
O10-C9-O11: 122.8

CC(=O)N[C@@H]1CO[C@@H](NC(C)=O)C1:

bond: length (Å)
C1-C2: 1.509
C2=O3: 1.220
C2-N4: 1.357
N4-C5: 1.453
C5-C6: 1.515
C6-O7: 1.431
O7-C8: 1.424
C8-N9: 1.445
N9-C10: 1.366
C10-C11: 1.509
C10=O12: 1.217
C8-C13: 1.536
C13-C5: 1.528

angle: value (degrees)
C1-C2-O3: 122.1
C1-C2-N4: 116.0
O3-C2-N4: 121.9
C2-N4-C5: 121.3
N4-C5-C6: 109.4
N4-C5-C13: 112.2
C6-C5-C13: 100.8
C5-C6-O7: 104.1
C6-O7-C8: 108.7
O7-C8-N9: 112.2
O7-C8-C13: 106.8
N9-C8-C13: 114.1
C8-N9-C10: 123.6
N9-C10-C11: 115.2